**Conformers, calculated (gas phase, atoms numbered as in the SMILES, hydrogens last, machine-learned potential, ±0.1 kcal/mol)**

**CS[C@H]1NC(=O)[C@@H]1C(C)=O**

conformer,shape,ΔE (kcal/mol)
1,C1-S2-C3-N4 -55°; C5-C7-C8-C9 79°,0.00
2,C1-S2-C3-N4 175°; C5-C7-C8-C9 71°,0.77
3,C1-S2-C3-N4 80°; C5-C7-C8-C9 77°,0.79

19
CS[C@H]1NC(=O)[C@@H]1C(C)=O conformer 1, 0.00 kcal/mol
C -0.114 2.873 -0.178
S -0.558 1.978 -1.676
C 0.113 0.352 -1.318
N 1.531 0.289 -0.958
C 1.344 -0.316 0.249
O 2.086 -0.713 1.106
C -0.192 -0.318 0.037
C -0.762 -1.720 -0.007
C -0.933 -2.373 1.334
O -1.011 -2.269 -1.055
H -0.316 3.921 -0.381
H 0.945 2.753 0.042
H -0.713 2.560 0.674
H -0.157 -0.279 -2.163
H 2.367 0.513 -1.472
H -0.718 0.298 0.764
H -1.236 -3.408 1.209
H 0.007 -2.310 1.884
H -1.684 -1.832 1.910

19
CS[C@H]1NC(=O)[C@@H]1C(C)=O conformer 2, 0.77 kcal/mol
C -0.447 0.967 2.830
S 1.000 -0.012 2.386
C 0.996 0.369 0.626
N 2.149 -0.184 -0.074
C 1.432 -0.938 -0.958
O 1.732 -1.630 -1.892
C 0.104 -0.496 -0.292
C -0.851 0.215 -1.222
C -1.498 -0.657 -2.258
O -1.051 1.406 -1.132
H -0.589 0.858 3.902
H -0.286 2.016 2.595
H -1.334 0.606 2.314
H 0.849 1.437 0.475
H 3.132 0.022 -0.014
H -0.386 -1.325 0.217
H -2.137 -1.392 -1.767
H -0.727 -1.210 -2.796
H -2.088 -0.052 -2.939

19
CS[C@H]1NC(=O)[C@@H]1C(C)=O conformer 3, 0.79 kcal/mol
C -0.634 -3.153 1.331
S -1.433 -1.622 0.818
C 0.020 -0.721 0.277
N 0.555 -1.037 -1.052
C 0.259 0.170 -1.613
O 0.410 0.642 -2.706
C -0.314 0.681 -0.264
C 0.465 1.844 0.310
C 0.202 3.166 -0.350
O 1.261 1.691 1.208
H -1.407 -3.787 1.758
H 0.120 -2.954 2.088
H -0.189 -3.669 0.482
H 0.779 -0.718 1.056
H 0.917 -1.884 -1.456
H -1.377 0.908 -0.335
H 0.896 3.913 0.021
H 0.293 3.054 -1.431
H -0.823 3.477 -0.141

**NC(=O)c1cncnc1C(=O)NCN(/C=N\O)c1nnsn1**

conformer,shape,ΔE (kcal/mol)
1,H23-N1-C2-O3 6°; N1-C2-C4-C5 -154°; N8-C9-C10-O11 154°; C9-C10-N12-C13 173°; C10-N12-C13-N14 -69°; hydrogen bond N1-H···O11 1.76 Å,0.00
2,H23-N1-C2-O3 167°; N1-C2-C4-C5 -151°; N8-C9-C10-O11 155°; C9-C10-N12-C13 173°; C10-N12-C13-N14 -71°; hydrogen bond N1-H···O11 1.76 Å,0.17
3,H23-N1-C2-O3 7°; N1-C2-C4-C5 -161°; N8-C9-C10-O11 -180°; C9-C10-N12-C13 -175°; C10-N12-C13-N14 71°; hydrogen bond N1-H···O11 1.72 Å,0.69
4,H23-N1-C2-O3 161°; N1-C2-C4-C5 -150°; N8-C9-C10-O11 169°; C9-C10-N12-C13 177°; C10-N12-C13-N14 -124°; hydrogen bond N1-H···O11 1.75 Å,1.54

**CC(=O)C[C@@H]1C=C[C@H](C2CCC2)C=C1**

conformer,shape,ΔE (kcal/mol)
1,C1-C2-C4-C5 -166°; C2-C4-C5-C6 -169°; C7-C8-C9-C10 171°,0.00
2,C1-C2-C4-C5 -167°; C2-C4-C5-C6 -169°; C7-C8-C9-C10 170°,0.00
3,C1-C2-C4-C5 -167°; C2-C4-C5-C6 -170°; C7-C8-C9-C10 -176°,0.44
4,C1-C2-C4-C5 -168°; C2-C4-C5-C6 -169°; C7-C8-C9-C10 52°,0.45

**CC(=O)C[C@@H]1C=C[C@@H](C2CCC2)C=C1**

conformer,shape,ΔE (kcal/mol)
1,C1-C2-C4-C5 166°; C2-C4-C5-C6 -67°; C7-C8-C9-C10 -66°,0.00
2,C1-C2-C4-C5 -167°; C2-C4-C5-C6 -169°; C7-C8-C9-C10 176°,0.75
3,C1-C2-C4-C5 167°; C2-C4-C5-C6 -68°; C7-C8-C9-C10 177°,0.78
4,C1-C2-C4-C5 168°; C2-C4-C5-C6 -67°; C7-C8-C9-C10 -69°,1.27
5,C1-C2-C4-C5 -167°; C2-C4-C5-C6 -169°; C7-C8-C9-C10 51°,1.27